# Enthalpies of homolysis (computed, gas phase, 298.15 K, some bonds left out, from a machine-learned potential, ±0.02 eV)

## COc1cnoc1Cl

bond	radicals formed	enthalpy of homolysis (eV)
C-O	[CH3] + [O]c1cnoc1Cl	2.573
C-O	C[O] + Clc1[c]cno1	4.514
C-Cl	COc1[c]onc1 + [Cl]	4.270
C-H	[CH2]Oc1cnoc1Cl + [H]	4.255
C-H	COc1[c]noc1Cl + [H]	5.052

## COc1cnsc1C(N)=O

bond	radicals formed	enthalpy of homolysis (eV)
C-O	[CH3] + NC(=O)c1sncc1[O]	2.610
C-O	C[O] + NC(=O)c1[c]cns1	4.500
C-C	COc1[c]snc1 + N[C]=O	4.595
C-N	COc1cnsc1[C]=O + [NH2]	4.404
C-H	[CH2]Oc1cnsc1C(N)=O + [H]	4.285
C-H	COc1[c]nsc1C(N)=O + [H]	4.767
N-H	COc1cnsc1C([NH])=O + [H]	4.995

## COc1cnsc1F

bond	radicals formed	enthalpy of homolysis (eV)
C-O	[CH3] + [O]c1cnsc1F	2.671
C-O	C[O] + Fc1[c]cns1	4.364
C-F	COc1[c]snc1 + [F]	5.185
C-H	[CH2]Oc1cnsc1F + [H]	4.262
C-H	COc1[c]nsc1F + [H]	4.760

## COc1cnsc1N

bond	radicals formed	enthalpy of homolysis (eV)
C-O	[CH3] + Nc1sncc1[O]	2.259
C-O	C[O] + Nc1[c]cns1	4.382
C-N	COc1[c]snc1 + [NH2]	4.533
C-H	[CH2]Oc1cnsc1N + [H]	4.221
C-H	COc1[c]nsc1N + [H]	4.748
N-H	COc1cnsc1[NH] + [H]	3.606

## COc1conc1F

bond	radicals formed	enthalpy of homolysis (eV)
C-O	[CH3] + [O]c1conc1F	2.735
C-O	C[O] + Fc1[c]con1	4.544
C-F	COc1[c]noc1 + [F]	5.496
C-H	[CH2]Oc1conc1F + [H]	4.292
C-H	COc1[c]onc1F + [H]	5.191

## COc1conn1

bond	radicals formed	enthalpy of homolysis (eV)
C-O	C[O] + [c]1conn1	4.682
C-H	[CH2]Oc1conn1 + [H]	4.297

## COc1n[nH]c(B(O)OCO)n1

bond	radicals formed	enthalpy of homolysis (eV)
C-O	[CH3] + [O]c1n[nH]c(B(O)OCO)n1	2.961
C-O	C[O] + OCOB(O)c1n[c]n[nH]1	4.795
C-B	COc1n[c][nH]n1 + O[B]OCO	5.776
B-O	COc1n[nH]c([B]OCO)n1 + [OH]	6.538
B-O	COc1n[nH]c([B]O)n1 + [O]CO	6.135
C-O	COc1n[nH]c(B([O])O)n1 + [CH2]O	4.424
C-O	[CH2]OB(O)c1nc(OC)n[nH]1 + [OH]	4.481
C-H	[CH2]Oc1n[nH]c(B(O)OCO)n1 + [H]	4.300
N-H	COC1=N[N]C(B(O)OCO)=N1 + [H]	4.506
O-H	COc1n[nH]c(B([O])OCO)n1 + [H]	5.170
C-H	COc1n[nH]c(B(O)O[CH]O)n1 + [H]	4.180
O-H	COc1n[nH]c(B(O)OC[O])n1 + [H]	4.716

## COc1n[nH]c(OC)n1

bond	radicals formed	enthalpy of homolysis (eV)
C-O	[CH3] + COc1nc([O])n[nH]1	2.758
C-O	C[O] + COc1n[c]n[nH]1	4.807
C-O	COc1n[c][nH]n1 + C[O]	4.858
C-O	COc1n[nH]c([O])n1 + [CH3]	2.492
C-H	[CH2]Oc1n[nH]c(OC)n1 + [H]	4.298
N-H	COC1=NC(OC)=N[N]1 + [H]	3.987
C-H	[CH2]Oc1nc(OC)n[nH]1 + [H]	4.329